Conformers (computed, isolated molecules, atoms numbered as in the SMILES, hydrogens last, from a machine-learned potential, ±0.1 kcal/mol)

COC[C@@](C)(C[C@H](c1ccc[nH]1)C(C)(C)C)c1nnno1

conformer: shape | ΔE (kcal/mol)
1: C1-O2-C3-C4 177°; O2-C3-C4-C5 -63°; C3-C4-C6-C7 72°; C4-C6-C7-C8 -66°; C6-C7-C8-C9 132° | 0.00
2: C1-O2-C3-C4 177°; O2-C3-C4-C5 -62°; C3-C4-C6-C7 73°; C4-C6-C7-C8 -65°; C6-C7-C8-C9 130° | 0.66
3: C1-O2-C3-C4 178°; O2-C3-C4-C5 66°; C3-C4-C6-C7 -166°; C4-C6-C7-C8 -56°; C6-C7-C8-C9 127° | 0.85
4: C1-O2-C3-C4 179°; O2-C3-C4-C5 -58°; C3-C4-C6-C7 -167°; C4-C6-C7-C8 -55°; C6-C7-C8-C9 126° | 1.10

OCCc1cn[nH]c1

1: H9-O1-C2-C3 58°; O1-C2-C3-C4 -61°; C2-C3-C4-C5 90° | 0.00
2: H9-O1-C2-C3 177°; O1-C2-C3-C4 -67°; C2-C3-C4-C5 -121° | 0.71
3: H9-O1-C2-C3 179°; O1-C2-C3-C4 -179°; C2-C3-C4-C5 83° | 1.08
4: H9-O1-C2-C3 -173°; O1-C2-C3-C4 68°; C2-C3-C4-C5 -63° | 1.25

C/N=C(/CC(F)F)c1ccccc1

1: N2-C3-C4-C5 -59°; C3-C4-C5-F6 -67°; N2-C3-C8-C9 126° | 0.00
2: N2-C3-C4-C5 122°; C3-C4-C5-F6 -61°; N2-C3-C8-C9 117° | 0.50
3: N2-C3-C4-C5 70°; C3-C4-C5-F6 -179°; N2-C3-C8-C9 119° | 0.63
4: N2-C3-C4-C5 49°; C3-C4-C5-F6 -176°; N2-C3-C8-C9 124° | 0.73
5: N2-C3-C4-C5 113°; C3-C4-C5-F6 69°; N2-C3-C8-C9 117° | 1.84

C/N=C(\CC(F)F)c1ccccc1

1: N2-C3-C4-C5 107°; C3-C4-C5-F6 -66°; N2-C3-C8-C9 166° | 0.00
2: N2-C3-C4-C5 84°; C3-C4-C5-F6 -173°; N2-C3-C8-C9 -167° | 0.87
3: N2-C3-C4-C5 -85°; C3-C4-C5-F6 -61°; N2-C3-C8-C9 -14° | 1.28
4: N2-C3-C4-C5 -96°; C3-C4-C5-F6 55°; N2-C3-C8-C9 -175° | 1.68

O=CC[C@@H](Cc1ccco1)c1cccs1

1: O1-C2-C3-C4 9°; C2-C3-C4-C5 66°; C3-C4-C5-C6 56°; C4-C5-C6-C7 87°; C3-C4-C11-C12 -29° | 0.00
2: O1-C2-C3-C4 4°; C2-C3-C4-C5 -57°; C3-C4-C5-C6 -51°; C4-C5-C6-C7 114°; C3-C4-C11-C12 -78° | 0.49
3: O1-C2-C3-C4 5°; C2-C3-C4-C5 70°; C3-C4-C5-C6 -177°; C4-C5-C6-C7 85°; C3-C4-C11-C12 133° | 0.59
4: O1-C2-C3-C4 -13°; C2-C3-C4-C5 165°; C3-C4-C5-C6 -62°; C4-C5-C6-C7 -86°; C3-C4-C11-C12 105° | 0.71
5: O1-C2-C3-C4 137°; C2-C3-C4-C5 176°; C3-C4-C5-C6 -179°; C4-C5-C6-C7 -113°; C3-C4-C11-C12 127° | 0.73

CC(=O)O[C@@H](Cl)COC(F)(F)F

1: C1-C2-O4-C5 -179°; C2-O4-C5-Cl6 88°; O4-C5-C7-O8 68°; C5-C7-O8-C9 -175°; C7-O8-C9-F10 61° | 0.00
2: C1-C2-O4-C5 -179°; C2-O4-C5-Cl6 88°; O4-C5-C7-O8 64°; C5-C7-O8-C9 99°; C7-O8-C9-F10 64° | 0.16
3: C1-C2-O4-C5 179°; C2-O4-C5-Cl6 92°; O4-C5-C7-O8 77°; C5-C7-O8-C9 -81°; C7-O8-C9-F10 87° | 1.23
4: C1-C2-O4-C5 -176°; C2-O4-C5-Cl6 148°; O4-C5-C7-O8 176°; C5-C7-O8-C9 177°; C7-O8-C9-F10 179° | 2.32
5: C1-C2-O4-C5 -179°; C2-O4-C5-Cl6 -68°; O4-C5-C7-O8 55°; C5-C7-O8-C9 -175°; C7-O8-C9-F10 -179° | 2.90